Calculated positions (Å), relaxed molecules. Atoms in the order of the SMILES, hydrogens last

Positions:
C1 3.698 -0.515 0.450
C2 2.807 -0.285 -0.513
C3 1.793 0.807 -0.453
S4 0.084 0.152 -0.479
C5 0.125 -0.856 0.939
C6 -0.932 -1.453 1.520
C7 -2.324 -1.398 1.124
C8 -2.948 -0.811 0.045
C9 -4.354 -1.002 0.048
C10 -4.786 -1.728 1.122
S11 -3.487 -2.182 2.133
C12 1.890 1.726 -1.643
C13 1.470 3.120 -1.546
O14 2.859 2.762 -1.536
H15 4.421 -1.313 0.368
H16 3.729 0.099 1.342
H17 2.785 -0.908 -1.401
H18 1.921 1.400 0.454
H19 1.112 -1.016 1.351
H20 -0.714 -2.055 2.395
H21 -2.426 -0.270 -0.727
H22 -5.015 -0.619 -0.714
H23 -5.794 -2.017 1.367
H24 1.858 1.238 -2.612
H25 1.086 3.484 -0.602
H26 1.141 3.642 -2.434

Bonds of each atom but hydrogen, with their lengths:
C1: C2 1.332, H15 1.080, H16 1.083
C2: C1 1.332, C3 1.491, H17 1.085
C3: C2 1.491, S4 1.830, C12 1.507, H18 1.091
S4: C3 1.830, C5 1.740
C5: S4 1.740, C6 1.346, H19 1.081
C6: C5 1.346, C7 1.448, H20 1.084
C7: C6 1.448, C8 1.378, S11 1.728
C8: C7 1.378, C9 1.419, H21 1.078
C9: C8 1.419, C10 1.366, H22 1.079
C10: C9 1.366, S11 1.708, H23 1.077
S11: C7 1.728, C10 1.708
C12: C3 1.507, C13 1.459, O14 1.423, H24 1.085
C13: C12 1.459, O14 1.434, H25 1.082, H26 1.081
O14: C12 1.423, C13 1.434

Double bonds: C1=C2, C5=C6
Aromatic bonds: C7:C8, C7:S11, C8:C9, C9:C10, C10:S11

SMILES: C=C[C@H](S/C=C\c1cccs1)[C@H]1CO1

---

Positions:
C1 -1.266 2.697 -3.964
C2 -0.757 1.743 -3.431
C3 -0.149 0.598 -2.753
C4 -0.395 0.626 -1.263
C5 -1.668 0.063 -0.721
C6 -0.364 -0.668 -0.490
C7 0.247 -0.726 0.860
C8 0.985 -1.845 1.241
C9 1.581 -1.928 2.495
C10 1.435 -0.873 3.382
Cl11 2.173 -0.959 4.947
C12 0.703 0.255 3.032
C13 0.116 0.320 1.777
H14 -1.714 3.533 -4.440
H15 0.922 0.586 -2.958
H16 -0.562 -0.323 -3.169
H17 0.014 1.486 -0.749
H18 -2.123 0.541 0.133
H19 -2.361 -0.368 -1.428
H20 -0.216 -1.562 -1.083
H21 1.100 -2.668 0.547
H22 2.152 -2.798 2.781
H23 0.599 1.068 3.735
H24 -0.452 1.205 1.517

Bonds of each atom but hydrogen, with their lengths:
C1: C2 1.206, H14 1.061
C2: C1 1.206, C3 1.463
C3: C2 1.463, C4 1.510, H15 1.091, H16 1.092
C4: C3 1.510, C5 1.494, C6 1.508, H17 1.082
C5: C4 1.494, C6 1.513, H18 1.079, H19 1.080
C6: C4 1.508, C5 1.513, C7 1.483, H20 1.083
C7: C6 1.483, C8 1.394, C13 1.397
C8: C7 1.394, C9 1.391, H21 1.083
C9: C8 1.391, C10 1.386, H22 1.079
C10: C9 1.386, Cl11 1.732, C12 1.389
Cl11: C10 1.732
C12: C10 1.389, C13 1.387, H23 1.080
C13: C7 1.397, C12 1.387, H24 1.083

Triple bond: C1#C2
Aromatic bonds: C7:C8, C7:C13, C8:C9, C9:C10, C10:C12, C12:C13

SMILES: C#CC[C@H]1C[C@@H]1c1ccc(Cl)cc1

---

Positions:
C1 0.210 -1.273 -2.717
C2 -0.847 -1.262 -1.898
C3 -0.815 -0.828 -0.522
C4 -1.788 -0.770 0.434
C5 -1.176 -0.233 1.603
C6 0.129 -0.008 1.285
S7 1.461 0.562 2.232
C8 1.794 2.128 1.389
O9 0.364 -0.374 -0.013
H10 0.113 -1.611 -3.738
H11 1.183 -0.946 -2.379
H12 -1.815 -1.597 -2.248
H13 -2.813 -1.072 0.306
H14 -1.627 -0.030 2.558
H15 0.924 2.776 1.439
H16 2.625 2.591 1.916
H17 2.077 1.949 0.355

Bonds of each atom but hydrogen, with their lengths:
C1: C2 1.337, H10 1.080, H11 1.081
C2: C1 1.337, C3 1.443, H12 1.082
C3: C2 1.443, C4 1.365, O9 1.362
C4: C3 1.365, C5 1.425, H13 1.076
C5: C4 1.425, C6 1.362, H14 1.075
C6: C5 1.362, S7 1.731, O9 1.369
S7: C6 1.731, C8 1.809
C8: S7 1.809, H15 1.086, H16 1.088, H17 1.087
O9: C3 1.362, C6 1.369

Double bond: C1=C2
Aromatic bonds: C3:C4, C3:O9, C4:C5, C5:C6, C6:O9

SMILES: C=Cc1ccc(SC)o1

---

Positions:
C1 0.654 -1.652 0.353
C2 -0.252 -0.458 0.513
Si3 -1.842 -0.728 1.441
C4 0.016 0.770 0.036
C5 1.207 1.215 -0.765
N6 0.868 1.714 -2.100
H7 1.002 -1.999 1.328
H8 0.112 -2.485 -0.098
H9 1.529 -1.450 -0.260
H10 -2.614 0.529 1.485
H11 -2.647 -1.779 0.781
H12 -1.566 -1.186 2.819
H13 -0.716 1.556 0.211
H14 1.718 2.020 -0.235
H15 1.929 0.411 -0.880
H16 0.348 1.006 -2.603
H17 0.253 2.515 -2.024

Bonds of each atom but hydrogen, with their lengths:
C1: C2 1.507, H7 1.092, H8 1.091, H9 1.087
C2: C1 1.507, Si3 1.861, C4 1.344
Si3: C2 1.861, H10 1.476, H11 1.479, H12 1.478
C4: C2 1.344, C5 1.503, H13 1.088
C5: C4 1.503, N6 1.465, H14 1.091, H15 1.087
N6: C5 1.465, H16 1.012, H17 1.013

Double bond: C2=C4

SMILES: C/C([SiH3])=C\CN